Calculated torsional profiles (isolated molecules, the rest relaxed at each angle, atoms numbered as in the SMILES, hydrogens last, ±0.4 kJ/mol)

C=C/C=N/P(C)C

C1-C2-C3-N4 angle (degrees)  torsional energy (kJ/mol)
0                            11
30                           13
60                           21
90                           31
120                          23
150                          6
180                          0
210                          6
240                          23
270                          31
300                          21
330                          13

CC(=O)CCC#CS

C1-C2-C4-C5 angle (degrees)  torsional energy (kJ/mol)
0                            13
30                           11
60                           9
90                           8
120                          7
150                          3
180                          0
210                          3
240                          7
270                          8
300                          9
330                          11